Computed interaction energies of BrN1C=CCC1 and C (methane), C···C (gas phase, molecules kept rigid in the shapes that they have in contact, zero with the same shapes far apart, ±0.004 eV):

distance (Å)  energy (eV)
3.29          -0.030
3.49          -0.067
3.69          -0.075
3.89          -0.070
4.09          -0.061
4.39          -0.045
4.69          -0.032
5.19          -0.018
5.69          -0.010
6.69          -0.004
7.69          -0.002
9.69          0.000